# Enthalpies of homolysis (calculated, isolated molecules, 298.15 K, ±0.02 eV)

## CCCC(=O)N(C)CCN

| bond | radicals formed | enthalpy of homolysis (eV) |
| --- | --- | --- |
| C-C | [CH3] + [CH2]CC(=O)N(C)CCN | 3.883 |
| C-C | [CH2]C + [CH2]C(=O)N(C)CCN | 3.739 |
| C-C | [CH2]CC + CN([C]=O)CCN | 3.710 |
| C-N | CCC[C]=O + C[N]CCN | 3.895 |
| C-N | CCCC(=O)[N]CCN + [CH3] | 3.820 |
| C-N | CCCC(=O)[N]C + [CH2]CN | 3.939 |
| C-C | [CH2]N(C)C(=O)CCC + [CH2]N | 3.319 |
| C-N | [CH2]CN(C)C(=O)CCC + [NH2] | 3.779 |
| C-H | [CH2]CCC(=O)N(C)CCN + [H] | 4.408 |
| C-H | C[CH]CC(=O)N(C)CCN + [H] | 4.309 |
| C-H | CC[CH]C(=O)N(C)CCN + [H] | 4.105 |
| C-H | [CH2]N(CCN)C(=O)CCC + [H] | 4.008 |
| C-H | CCCC(=O)N(C)[CH]CN + [H] | 4.115 |
| C-H | CCCC(=O)N(C)C[CH]N + [H] | 3.921 |
| N-H | CCCC(=O)N(C)CC[NH] + [H] | 4.318 |

## CCCC(=O)N(C)CCl

| bond | radicals formed | enthalpy of homolysis (eV) |
| --- | --- | --- |
| C-C | [CH3] + [CH2]CC(=O)N(C)CCl | 3.898 |
| C-C | [CH2]C + [CH2]C(=O)N(C)CCl | 3.734 |
| C-C | [CH2]CC + CN([C]=O)CCl | 3.778 |
| C-N | CCC[C]=O + C[N]CCl | 3.992 |
| C-N | CCCC(=O)[N]CCl + [CH3] | 3.992 |
| C-N | CCCC(=O)[N]C + [CH2]Cl | 3.911 |
| C-Cl | [CH2]N(C)C(=O)CCC + [Cl] | 3.451 |
| C-H | [CH2]CCC(=O)N(C)CCl + [H] | 4.417 |
| C-H | C[CH]CC(=O)N(C)CCl + [H] | 4.291 |
| C-H | CC[CH]C(=O)N(C)CCl + [H] | 4.113 |
| C-H | [CH2]N(CCl)C(=O)CCC + [H] | 4.143 |
| C-H | CCCC(=O)N(C)[CH]Cl + [H] | 4.148 |

## CCCC(=O)N(C)CF

| bond | radicals formed | enthalpy of homolysis (eV) |
| --- | --- | --- |
| C-C | [CH3] + [CH2]CC(=O)N(C)CF | 3.894 |
| C-C | [CH2]C + [CH2]C(=O)N(C)CF | 3.726 |
| C-C | [CH2]CC + CN([C]=O)CF | 3.744 |
| C-N | CCC[C]=O + C[N]CF | 3.980 |
| C-N | CCCC(=O)[N]CF + [CH3] | 3.976 |
| C-N | CCCC(=O)[N]C + [CH2]F | 4.149 |
| C-F | [CH2]N(C)C(=O)CCC + [F] | 4.766 |
| C-H | [CH2]CCC(=O)N(C)CF + [H] | 4.398 |
| C-H | C[CH]CC(=O)N(C)CF + [H] | 4.299 |
| C-H | CC[CH]C(=O)N(C)CF + [H] | 4.112 |
| C-H | [CH2]N(CF)C(=O)CCC + [H] | 4.134 |
| C-H | CCCC(=O)N(C)[CH]F + [H] | 4.284 |

## CCCC(=O)N(C)CN

| bond | radicals formed | enthalpy of homolysis (eV) |
| --- | --- | --- |
| C-C | [CH3] + [CH2]CC(=O)N(C)CN | 3.888 |
| C-C | [CH2]C + [CH2]C(=O)N(C)CN | 3.718 |
| C-C | [CH2]CC + CN([C]=O)CN | 3.704 |
| C-N | CCC[C]=O + C[N]CN | 3.905 |
| C-N | CCCC(=O)[N]CN + [CH3] | 3.837 |
| C-N | CCCC(=O)[N]C + [CH2]N | 3.703 |
| C-N | [CH2]N(C)C(=O)CCC + [NH2] | 3.551 |
| C-H | [CH2]CCC(=O)N(C)CN + [H] | 4.389 |
| C-H | C[CH]CC(=O)N(C)CN + [H] | 4.289 |
| C-H | CC[CH]C(=O)N(C)CN + [H] | 4.088 |
| C-H | [CH2]N(CN)C(=O)CCC + [H] | 3.949 |
| C-H | CCCC(=O)N(C)[CH]N + [H] | 4.003 |
| N-H | CCCC(=O)N(C)C[NH] + [H] | 4.393 |

## CCCC(=O)N(C)CNC(C)=O

| bond | radicals formed | enthalpy of homolysis (eV) |
| --- | --- | --- |
| C-C | [CH3] + [CH2]CC(=O)N(C)CNC(C)=O | 3.886 |
| C-C | [CH2]C + [CH2]C(=O)N(C)CNC(C)=O | 3.708 |
| C-C | [CH2]CC + CC(=O)NCN(C)[C]=O | 3.775 |
| C-N | CCC[C]=O + C[N]CNC(C)=O | 4.037 |
| C-N | CCCC(=O)[N]CNC(C)=O + [CH3] | 3.928 |
| C-N | CCCC(=O)[N]C + [CH2]NC(C)=O | 3.804 |
| C-N | [CH2]N(C)C(=O)CCC + CC([NH])=O | 4.044 |
| C-N | CCCC(=O)N(C)C[NH] + C[C]=O | 4.299 |
| C-C | CCCC(=O)N(C)CN[C]=O + [CH3] | 3.858 |
| C-H | [CH2]CCC(=O)N(C)CNC(C)=O + [H] | 4.396 |
| C-H | C[CH]CC(=O)N(C)CNC(C)=O + [H] | 4.290 |
| C-H | CC[CH]C(=O)N(C)CNC(C)=O + [H] | 4.086 |
| C-H | [CH2]N(CNC(C)=O)C(=O)CCC + [H] | 4.024 |
| C-H | CCCC(=O)N(C)[CH]NC(C)=O + [H] | 4.184 |
| N-H | CCCC(=O)N(C)C[N]C(C)=O + [H] | 4.772 |
| C-H | [CH2]C(=O)NCN(C)C(=O)CCC + [H] | 4.264 |

## CCCC(=O)N(C)CO

| bond | radicals formed | enthalpy of homolysis (eV) |
| --- | --- | --- |
| C-C | [CH3] + [CH2]CC(=O)N(C)CO | 3.924 |
| C-C | [CH2]C + [CH2]C(=O)N(C)CO | 3.723 |
| C-C | [CH2]CC + CN([C]=O)CO | 3.779 |
| C-N | CCC[C]=O + C[N]CO | 3.993 |
| C-N | CCCC(=O)[N]CO + [CH3] | 3.890 |
| C-N | CCCC(=O)[N]C + [CH2]O | 3.984 |
| C-O | [CH2]N(C)C(=O)CCC + [OH] | 4.018 |
| C-H | [CH2]CCC(=O)N(C)CO + [H] | 4.411 |
| C-H | C[CH]CC(=O)N(C)CO + [H] | 4.295 |
| C-H | CC[CH]C(=O)N(C)CO + [H] | 4.098 |
| C-H | [CH2]N(CO)C(=O)CCC + [H] | 4.017 |
| C-H | CCCC(=O)N(C)[CH]O + [H] | 4.017 |
| O-H | CCCC(=O)N(C)C[O] + [H] | 4.648 |